Computed bonds broken and formed (gas phase, 298.15 K, bond dissociation enthalpies in kJ/mol, machine-learned potential, ±2 kJ/mol)

N#CC1CCCCCCN1 + ClCl (chlorine) -> N#CC1CCCCCC(Cl)N1 + Cl (hydrogen chloride): ΔH -143.2 kJ/mol
  broken: C-H in N#CC1CCCCCCN1 387.9, Cl-Cl in ClCl (chlorine) 242.0
  formed: C-Cl in N#CC1CCCCCC(Cl)N1 342.0, H-Cl in Cl (hydrogen chloride) 431.1

C#CCCSCC#C + Cl (hydrogen chloride) -> C#CCCSCCl + C#C (acetylene): ΔH 44.0 kJ/mol
  broken: C-C in C#CCCSCC#C 486.2, Cl-H in Cl (hydrogen chloride) 431.1
  formed: C-Cl in C#CCCSCCl 316.1, C-H in C#C (acetylene) 557.2

CSC#CCc1ccc(C#N)cc1 + O (water) -> N#Cc1ccc(O)cc1 + CC#CSC: ΔH 25.9 kJ/mol
  broken: C-C in CSC#CCc1ccc(C#N)cc1 370.2, O-H in O (water) 496.4
  formed: C-O in N#Cc1ccc(O)cc1 470.7, C-H in CC#CSC 370.0